## Conformers of C[S@](=O)C/C(O)=C\OC(F)(F)F, calculated (isolated molecules, atoms numbered as in the SMILES, hydrogens last, machine-learned potential, ±0.004 eV)

| conformer | shape | ΔE (eV) |
| --- | --- | --- |
| 1 | C1-S2-C4-C5 60°; S2-C4-C5-O6 58°; C4-C5-O6-H18 -30°; C5-C7-O8-C9 -114°; C7-O8-C9-F10 -57°; hydrogen bond O6-H···O3 1.80 Å | 0.000 |
| 2 | C1-S2-C4-C5 61°; S2-C4-C5-O6 60°; C4-C5-O6-H18 -33°; C5-C7-O8-C9 -121°; C7-O8-C9-F10 -58°; hydrogen bond O6-H···O3 1.82 Å | 0.001 |
| 3 | C1-S2-C4-C5 167°; S2-C4-C5-O6 -63°; C4-C5-O6-H18 31°; C5-C7-O8-C9 -111°; C7-O8-C9-F10 -56°; hydrogen bond O6-H···O3 1.86 Å | 0.067 |
| 4 | C1-S2-C4-C5 167°; S2-C4-C5-O6 -66°; C4-C5-O6-H18 35°; C5-C7-O8-C9 174°; C7-O8-C9-F10 -179°; hydrogen bond O6-H···O3 1.88 Å | 0.102 |